## Conformers (computed, gas phase, atoms numbered as in the SMILES, hydrogens last, machine-learned potential, ±0.4 kJ/mol)

### CP(C)/C=C\C=C\c1ccccc1

conformer	shape	ΔE (kJ/mol)
1	C1-P2-C4-C5 -130°; C4-C5-C6-C7 180°; C6-C7-C8-C9 -5°	0.00
2	C1-P2-C4-C5 161°; C4-C5-C6-C7 26°; C6-C7-C8-C9 -175°	17.30
3	C1-P2-C4-C5 -158°; C4-C5-C6-C7 -30°; C6-C7-C8-C9 -176°	18.38
4	C1-P2-C4-C5 -51°; C4-C5-C6-C7 178°; C6-C7-C8-C9 -10°	19.36

### CS(=O)(=O)/C=C/C=C\Br

conformer	shape	ΔE (kJ/mol)
1	C1-S2-C5-C6 -112°; C5-C6-C7-C8 -179°	0.00
2	C1-S2-C5-C6 115°; C5-C6-C7-C8 28°	12.06

### CS(=O)(=O)/C=C\C=C\Br

conformer	shape	ΔE (kJ/mol)
1	C1-S2-C5-C6 -100°; C5-C6-C7-C8 179°	0.00
2	C1-S2-C5-C6 -95°; C5-C6-C7-C8 179°	0.04
3	C1-S2-C5-C6 -180°; C5-C6-C7-C8 180°	8.42
4	C1-S2-C5-C6 -56°; C5-C6-C7-C8 -39°	14.79
5	C1-S2-C5-C6 -160°; C5-C6-C7-C8 -36°	20.23

### CS(=O)(=O)/C=C/C=C/C#N

conformer	shape	ΔE (kJ/mol)
1	C1-S2-C5-C6 -115°; C5-C6-C7-C8 180°	0.00
2	C1-S2-C5-C6 -116°; C5-C6-C7-C8 32°	11.81